## Conformers of C#CC[C@H](OC)N1CCC[C@H]1Cl, calculated (isolated molecules, atoms numbered as in the SMILES, hydrogens last, from a machine-learned potential, ±0.1 kcal/mol)

conformer	shape	ΔE (kcal/mol)
1	C2-C3-C4-O5 179°; C3-C4-O5-C6 173°; C3-C4-N7-C8 61°	0.00
2	C2-C3-C4-O5 80°; C3-C4-O5-C6 -63°; C3-C4-N7-C8 -176°	1.43
3	C2-C3-C4-O5 -73°; C3-C4-O5-C6 163°; C3-C4-N7-C8 -80°	1.77
4	C2-C3-C4-O5 64°; C3-C4-O5-C6 80°; C3-C4-N7-C8 -176°	2.07
5	C2-C3-C4-O5 -59°; C3-C4-O5-C6 110°; C3-C4-N7-C8 -179°	2.50